**Geometry (computed, gas phase, Å, at the energy minimum)**

O=C1[C@@H](CCl)CC[C@H]1Br, C6H8BrClO

Rotational constants (GHz): 1.715, 0.490, 0.480

17
O=C1[C@@H](CCl)CC[C@H]1Br C6H8BrClO
O -0.901 1.156 1.961
H 1.740 0.547 2.064
H -1.270 -1.159 0.482
C 1.274 0.503 1.087
H 0.294 -1.705 -1.260
C -0.804 -0.293 0.003
Cl -2.625 -0.586 -1.993
C -1.863 0.464 -0.765
C -0.248 0.563 1.143
H -1.430 1.308 -1.296
C 1.564 -0.716 0.233
H 2.554 -0.697 -0.215
H 1.498 -1.598 0.877
H -2.649 0.813 -0.103
C 0.424 -0.732 -0.795
H 0.629 -0.008 -1.584
Br 1.814 2.139 0.159

O=C(O)C[C@@H](NO)C(=O)O, C4H7NO5

Rotational constants (GHz): 2.261, 0.851, 0.714

17
O=C(O)C[C@@H](NO)C(=O)O C4H7NO5
H -0.301 1.409 1.343
O 0.990 -1.403 1.690
C 0.452 0.379 -0.386
C 0.110 1.555 -1.299
H 0.778 -1.594 -0.571
N 0.373 -0.864 -1.147
C 0.102 -0.606 1.879
O 0.389 1.335 -2.590
H 1.513 0.483 -0.138
O -0.587 -0.551 3.028
H -1.420 0.245 0.681
H -0.231 -1.245 3.597
H -1.148 -1.351 -2.186
C -0.367 0.421 0.892
H 0.686 0.411 -2.648
O -1.015 -1.222 -1.245
O -0.323 2.598 -0.901

C[SiH2]CC#N, C3H7NSi

Rotational constants (GHz): 6.847, 2.455, 2.003

12
C[SiH2]CC#N C3H7NSi
H 0.079 -2.333 0.295
H -0.292 2.504 0.681
H 1.195 0.046 1.679
H -1.281 1.651 -0.504
N 1.719 -1.046 -2.077
Si -0.091 0.062 0.957
C 0.906 -1.237 -1.276
H -1.190 -0.167 1.917
C -0.322 1.643 0.014
H -1.084 -1.481 -0.715
H 0.467 1.760 -0.729
C -0.104 -1.403 -0.243